## Computed bonds broken and formed (gas phase, 298.15 K, bond dissociation enthalpies in kcal/mol, machine-learned potential, ±0.5 kcal/mol)

NCCCCCCCO + hydrogen chloride, Cl → NCCCCCCl + ethanol, CCO; broken C-C in NCCCCCCCO 88.9, Cl-H in hydrogen chloride, Cl 103.0; formed C-Cl in NCCCCCCl 85.1, C-H in ethanol, CCO 101.9; ΔH 191.9 - 187.0 = 4.9 kcal/mol